Torsional energies, calculated (gas phase, the rest relaxed at each angle, atoms numbered as in the SMILES, hydrogens last, ±0.4 kJ/mol)

**O=c1cc(CCl)[nH]c(=O)[nH]1**

{"c3_c4_c5_cl6_angle_degrees": 0, "relative_energy_kj_per_mol": 8.3}
{"c3_c4_c5_cl6_angle_degrees": 60, "relative_energy_kj_per_mol": 13.5}
{"c3_c4_c5_cl6_angle_degrees": 120, "relative_energy_kj_per_mol": 0.5}
{"c3_c4_c5_cl6_angle_degrees": 180, "relative_energy_kj_per_mol": 6.6}
{"c3_c4_c5_cl6_angle_degrees": 240, "relative_energy_kj_per_mol": 0.5}
{"c3_c4_c5_cl6_angle_degrees": 300, "relative_energy_kj_per_mol": 13.5}

**CC#CCC(=N)N**

{"c3_c4_c5_n6_angle_degrees": 0, "relative_energy_kj_per_mol": 14.9}
{"c3_c4_c5_n6_angle_degrees": 60, "relative_energy_kj_per_mol": 16.7}
{"c3_c4_c5_n6_angle_degrees": 120, "relative_energy_kj_per_mol": 2.0}
{"c3_c4_c5_n6_angle_degrees": 180, "relative_energy_kj_per_mol": 2.8}
{"c3_c4_c5_n6_angle_degrees": 240, "relative_energy_kj_per_mol": 2.0}
{"c3_c4_c5_n6_angle_degrees": 300, "relative_energy_kj_per_mol": 16.7}

**OC1CCCC1**

{"h7_o1_c2_c3_angle_degrees": 0, "relative_energy_kj_per_mol": 5.8}
{"h7_o1_c2_c3_angle_degrees": 60, "relative_energy_kj_per_mol": 0.0}
{"h7_o1_c2_c3_angle_degrees": 120, "relative_energy_kj_per_mol": 5.4}
{"h7_o1_c2_c3_angle_degrees": 180, "relative_energy_kj_per_mol": 0.3}
{"h7_o1_c2_c3_angle_degrees": 240, "relative_energy_kj_per_mol": 5.4}
{"h7_o1_c2_c3_angle_degrees": 300, "relative_energy_kj_per_mol": 0.0}